Calculated enthalpies of isomers of C11H11N3O2S (isolated molecules, 298.15 K, ±0.3 kcal/mol):

| isomer | ΔH relative to the lowest isomer listed (kcal/mol) |
| --- | --- |
| N#Cc1cc(N)ccc1O/C=N/[C@H]1COCS1 | 0.0 |
| N#Cc1cc(N)ccc1O/C=N\[C@H]1COCS1 | 2.5 |